Conformers, computed (gas phase, atoms numbered as in the SMILES, hydrogens last, from a machine-learned potential, ±0.1 kcal/mol)

O=C(O)CC/N=C/S

conformer  shape                                                                                                                         relative energy (kcal/mol)
1          O1-C2-O3-H9 0°; O1-C2-C4-C5 -19°; C2-C4-C5-N6 -71°; C4-C5-N6-C7 113°; N6-C7-S8-H15 -1°                                        0.00
2          O1-C2-O3-H9 0°; O1-C2-C4-C5 -18°; C2-C4-C5-N6 -71°; C4-C5-N6-C7 113°; N6-C7-S8-H15 178°                                       0.68
3          O1-C2-O3-H9 178°; O1-C2-C4-C5 -142°; C2-C4-C5-N6 -63°; C4-C5-N6-C7 -129°; N6-C7-S8-H15 0°; hydrogen bond O3-H···N6 1.83 Å     1.47
4          O1-C2-O3-H9 179°; O1-C2-C4-C5 -142°; C2-C4-C5-N6 -64°; C4-C5-N6-C7 -130°; N6-C7-S8-H15 -179°; hydrogen bond O3-H···N6 1.84 Å  2.17

O=C(O)CC/N=C\S

conformer  shape                                                                                                                        relative energy (kcal/mol)
1          O1-C2-O3-H9 0°; O1-C2-C4-C5 28°; C2-C4-C5-N6 68°; C4-C5-N6-C7 -175°; N6-C7-S8-H15 -179°                                      0.00
2          O1-C2-O3-H9 0°; O1-C2-C4-C5 0°; C2-C4-C5-N6 -179°; C4-C5-N6-C7 -180°; N6-C7-S8-H15 -180°                                     0.05
3          O1-C2-O3-H9 176°; O1-C2-C4-C5 -135°; C2-C4-C5-N6 -62°; C4-C5-N6-C7 -163°; N6-C7-S8-H15 178°; hydrogen bond O3-H···N6 1.84 Å  0.12
4          O1-C2-O3-H9 0°; O1-C2-C4-C5 -1°; C2-C4-C5-N6 180°; C4-C5-N6-C7 179°; N6-C7-S8-H15 1°                                         0.46
5          O1-C2-O3-H9 0°; O1-C2-C4-C5 1°; C2-C4-C5-N6 -176°; C4-C5-N6-C7 -96°; N6-C7-S8-H15 180°                                       0.59

CC(=O)NN1CCN(C2CC2)CC1

conformer  shape                                                                                             relative energy (kcal/mol)
1          C1-C2-N4-N5 -1°; C2-N4-N5-C6 -118°; C7-N8-C9-C10 -153°; N4 on N5 equatorial; C9 on N8 equatorial  0.00
2          C1-C2-N4-N5 180°; C2-N4-N5-C6 63°; C7-N8-C9-C10 -152°; N4 on N5 equatorial; C9 on N8 equatorial   0.92
3          C1-C2-N4-N5 177°; C2-N4-N5-C6 65°; C7-N8-C9-C10 -153°; N4 on N5 equatorial; C9 on N8 equatorial   0.96
4          C1-C2-N4-N5 -1°; C2-N4-N5-C6 -118°; C7-N8-C9-C10 153°; N4 on N5 axial; C9 on N8 equatorial        2.30
5          C1-C2-N4-N5 179°; C2-N4-N5-C6 64°; C7-N8-C9-C10 152°; N4 on N5 equatorial; C9 on N8 axial         2.77

CC(=O)CNC(=O)OCC(C)=O

conformer  shape                                                                                        relative energy (kcal/mol)
1          C1-C2-C4-N5 -179°; C2-C4-N5-C6 -174°; C4-N5-C6-O7 -6°; N5-C6-O8-C9 -174°; C6-O8-C9-C10 71°   0.00
2          C1-C2-C4-N5 177°; C2-C4-N5-C6 174°; C4-N5-C6-O7 4°; N5-C6-O8-C9 178°; C6-O8-C9-C10 79°       0.01
3          C1-C2-C4-N5 -169°; C2-C4-N5-C6 68°; C4-N5-C6-O7 17°; N5-C6-O8-C9 -179°; C6-O8-C9-C10 -77°    0.06
4          C1-C2-C4-N5 27°; C2-C4-N5-C6 -88°; C4-N5-C6-O7 -4°; N5-C6-O8-C9 -170°; C6-O8-C9-C10 70°      0.74
5          C1-C2-C4-N5 -178°; C2-C4-N5-C6 -166°; C4-N5-C6-O7 167°; N5-C6-O8-C9 171°; C6-O8-C9-C10 -72°  1.20

C#CCC/C(O)=C\P(C)C

conformer  shape                                                                     relative energy (kcal/mol)
1          C2-C3-C4-C5 -64°; C3-C4-C5-O6 -64°; C4-C5-O6-H16 177°; C5-C7-P8-C9 -121°  0.00
2          C2-C3-C4-C5 -70°; C3-C4-C5-O6 64°; C4-C5-O6-H16 -13°; C5-C7-P8-C9 130°    0.50
3          C2-C3-C4-C5 177°; C3-C4-C5-O6 -67°; C4-C5-O6-H16 179°; C5-C7-P8-C9 -128°  0.51

FC(F)CC(=S)OCCl

conformer  shape                                                                     relative energy (kcal/mol)
1          F1-C2-C4-C5 -179°; C2-C4-C5-S6 65°; C4-C5-O7-C8 -180°; C5-O7-C8-Cl9 83°   0.00
2          F1-C2-C4-C5 -179°; C2-C4-C5-S6 124°; C4-C5-O7-C8 -179°; C5-O7-C8-Cl9 83°  0.38
3          F1-C2-C4-C5 178°; C2-C4-C5-S6 117°; C4-C5-O7-C8 177°; C5-O7-C8-Cl9 -83°   0.51
4          F1-C2-C4-C5 63°; C2-C4-C5-S6 101°; C4-C5-O7-C8 180°; C5-O7-C8-Cl9 84°     1.84
5          F1-C2-C4-C5 -58°; C2-C4-C5-S6 96°; C4-C5-O7-C8 175°; C5-O7-C8-Cl9 -82°    2.28